**Bonds broken and formed, calculated (isolated molecules, 298.15 K, bond dissociation enthalpies in kJ/mol, from a machine-learned potential, ±2 kJ/mol)**

O=CC1CCCC1F + Cl (hydrogen chloride) → O=CC1CCCC1(F)Cl + [H][H] (hydrogen)
Broken: C-H in O=CC1CCCC1F 409.8, Cl-H in Cl (hydrogen chloride) 431.1
Formed: C-Cl in O=CC1CCCC1(F)Cl 350.5, H-H in [H][H] (hydrogen) 435.4
ΔH = 840.9 - 785.9 = 55.0 kJ/mol

C=CC(C)(C)COC + ClCl (chlorine) → Cl (hydrogen chloride) + C=CC(C)(CCl)COC
Broken: H-C in C=CC(C)(C)COC 428.5, Cl-Cl in ClCl (chlorine) 242.0
Formed: H-Cl in Cl (hydrogen chloride) 431.1, C-Cl in C=CC(C)(CCl)COC 360.9
ΔH = 670.5 - 792.0 = -121.5 kJ/mol

O=[N+]([O-])c1ccc(C2=NNCC2)cc1 + CCl (chloromethane) → C[N+](=O)[O-] (nitromethane) + Clc1ccc(C2=NNCC2)cc1
Broken: N-C in O=[N+]([O-])c1ccc(C2=NNCC2)cc1 310.3, C-Cl in CCl (chloromethane) 349.7
Formed: N-C in C[N+](=O)[O-] (nitromethane) 253.2, C-Cl in Clc1ccc(C2=NNCC2)cc1 406.9
ΔH = 660.0 - 660.1 = -0.1 kJ/mol

C[Si](C)(C)c1cccc(CCC(=O)O)c1 + [H][H] (hydrogen) → O=CO (formic acid) + CCc1cccc([Si](C)(C)C)c1
Broken: C-C in C[Si](C)(C)c1cccc(CCC(=O)O)c1 393.0, H-H in [H][H] (hydrogen) 435.4
Formed: C-H in O=CO (formic acid) 411.6, C-H in CCc1cccc([Si](C)(C)C)c1 425.7
ΔH = 828.4 - 837.3 = -8.9 kJ/mol